Geometry of C#C[C@@]1(CCO)CCCC[C@@H]1SCC1CCCCC1, C17H28OS, computed (isolated molecules, Å, at the energy minimum)

47
C17H28OS
H 2.70 2.18 -0.02
H -0.05 -0.92 0.92
H 2.47 4.70 0.53
C -1.43 -2.88 -1.56
C -0.81 -1.18 0.19
H -1.49 -2.10 -2.33
H 0.08 -5.21 1.95
C 2.26 -2.27 -0.48
C 1.46 4.66 0.10
S -0.90 0.23 -0.97
H -3.42 -1.04 -0.84
H 2.17 3.83 -1.76
C -0.71 1.60 0.19
C 0.72 1.84 0.70
C 1.43 3.60 -1.00
H -2.72 -3.95 -0.23
C -2.16 -1.41 0.86
H 1.25 5.65 -0.31
H 1.07 0.91 1.15
C -0.18 -3.53 0.44
C 0.46 4.33 1.21
C -3.23 -1.86 -0.14
H -4.16 -2.05 0.39
C -0.34 -2.47 -0.55
O 2.26 -1.11 0.35
H 3.07 -1.13 0.88
H 1.71 2.93 2.26
H -3.52 -3.35 -1.67
H -2.04 -2.17 1.63
H -2.48 -0.49 1.36
H 2.33 -3.17 0.13
H -0.01 2.69 2.55
C 1.69 2.21 -0.42
H -1.10 -3.80 -2.06
C 1.00 -2.30 -1.31
H 0.52 5.07 2.01
C -2.79 -3.09 -0.91
H 1.64 1.45 -1.21
C 0.72 2.93 1.78
H 3.12 -2.25 -1.16
H 0.46 3.62 -1.49
H -1.38 1.43 1.04
C -0.04 -4.43 1.24
H 1.09 -3.16 -1.99
H 0.94 -1.40 -1.92
H -0.55 4.38 0.81
H -1.09 2.47 -0.34

Rotational constants (GHz): 0.617, 0.207, 0.183